Calculated bond dissociation enthalpies (gas phase, 298.15 K, some bonds left out, machine-learned potential, ±2 kJ/mol)

ON=Cc1ccc(C(F)(F)F)cc1

| bond | radicals formed | bond dissociation enthalpy (kJ/mol) |
| --- | --- | --- |
| N-O | hydroxyl radical ([OH]) + [N]=Cc1ccc(C(F)(F)F)cc1 | 265 |
| O-H | [O]N=Cc1ccc(C(F)(F)F)cc1 + hydrogen atom ([H]) | 349 |
| C-C | ON=Cc1cc[c]cc1 + F[C](F)F | 462 |
| C-C | [CH]=NO + FC(F)(F)c1cc[c]cc1 | 469 |
| C-H | ON=Cc1[c]cc(C(F)(F)F)cc1 + hydrogen atom ([H]) | 476 |
| C-H | ON=Cc1c[c]c(C(F)(F)F)cc1 + hydrogen atom ([H]) | 478 |
| C-F | ON=Cc1ccc([C](F)F)cc1 + fluorine atom ([F]) | 490 |

ON=Cc1ccccc1

| bond | radicals formed | bond dissociation enthalpy (kJ/mol) |
| --- | --- | --- |
| N-O | hydroxyl radical ([OH]) + [N]=Cc1ccccc1 | 263 |
| O-H | [O]N=Cc1ccccc1 + hydrogen atom ([H]) | 347 |
| C-H | ON=[C]c1ccccc1 + hydrogen atom ([H]) | 434 |
| C-C | [CH]=NO + phenyl radical ([c]1ccccc1) | 469 |
| C-H | ON=Cc1c[c]ccc1 + hydrogen atom ([H]) | 472 |
| C-H | ON=Cc1cc[c]cc1 + hydrogen atom ([H]) | 473 |
| C-H | ON=Cc1[c]cccc1 + hydrogen atom ([H]) | 473 |

ON=Cc1ccco1

| bond | radicals formed | bond dissociation enthalpy (kJ/mol) |
| --- | --- | --- |
| N-O | hydroxyl radical ([OH]) + [N]=Cc1ccco1 | 269 |
| O-H | [O]N=Cc1ccco1 + hydrogen atom ([H]) | 350 |
| C-H | ON=[C]c1ccco1 + hydrogen atom ([H]) | 440 |
| C-H | ON=Cc1cc[c]o1 + hydrogen atom ([H]) | 501 |
| C-H | ON=Cc1c[c]co1 + hydrogen atom ([H]) | 502 |
| C-H | ON=Cc1[c]cco1 + hydrogen atom ([H]) | 504 |
| C-C | [CH]=NO + [c]1ccco1 | 505 |

ON=Cc1ccncc1

| bond | radicals formed | bond dissociation enthalpy (kJ/mol) |
| --- | --- | --- |
| N-O | hydroxyl radical ([OH]) + [N]=Cc1ccncc1 | 266 |
| O-H | [O]N=Cc1ccncc1 + hydrogen atom ([H]) | 348 |
| C-H | ON=[C]c1ccncc1 + hydrogen atom ([H]) | 436 |
| C-H | ON=Cc1c[c]ncc1 + hydrogen atom ([H]) | 450 |
| C-C | [CH]=NO + [c]1ccncc1 | 464 |
| C-H | ON=Cc1[c]cncc1 + hydrogen atom ([H]) | 475 |